Electron affinities of radicals (calculated, gas phase, 298.15 K, ±0.02 eV):

{"radical": "CS(=O)(=O)C1CCC[C]1C(N)=O", "anion": "CS(=O)(=O)C1CCC[C-]1C(N)=O", "electron_affinity_ev": 2.141}
{"radical": "CS(=O)(=O)[C]1CCCC1C(N)=O", "anion": "CS(=O)(=O)[C-]1CCCC1C(N)=O", "electron_affinity_ev": 2.201}
{"radical": "[CH2]S(=O)(=O)C1CCCC1C(N)=O", "anion": "[CH2-]S(=O)(=O)C1CCCC1C(N)=O", "electron_affinity_ev": 2.729}
{"radical": "CS(=O)(=O)C1CCCC1C([NH])=O", "anion": "CS(=O)(=O)C1CCCC1C([NH-])=O", "electron_affinity_ev": 3.510}